# Conformers (calculated, gas phase, atoms numbered as in the SMILES, hydrogens last, ±0.004 eV)

## CS[C@@H]1CCCC[C@@H]2CCCOCC[C@@H]21

conformer,shape,energy above the lowest (eV)
1,C1-S2-C3-C4 -64°,0.000
2,C1-S2-C3-C4 -171°,0.014
3,C1-S2-C3-C4 -70°,0.034
4,C1-S2-C3-C4 -171°,0.056
5,C1-S2-C3-C4 -71°,0.071

## CS[C@@H]1CCCC[C@H]2CCCOCC[C@@H]21

conformer,shape,energy above the lowest (eV)
1,C1-S2-C3-C4 -74°,0.000
2,C1-S2-C3-C4 -173°,0.005
3,C1-S2-C3-C4 32°,0.112
4,C1-S2-C3-C4 -163°,0.178

## C=C[C@@H]1C[C@@]2(C(=O)Oc3cc[nH]n3)CC[C@@H]2C[C@H]1OCC

conformer,shape,energy above the lowest (eV)
1,C1-C2-C3-C4 128°; C4-C5-C6-O7 -136°; C5-C6-O8-C9 -179°; C6-O8-C9-C10 24°; C17-C18-O19-C20 -76°; C2 on C3 axial; C6 on C5 axial; C14 on C5 equatorial; C15 on C16 equatorial; O19 on C18 axial,0.000
2,C1-C2-C3-C4 128°; C4-C5-C6-O7 -137°; C5-C6-O8-C9 -176°; C6-O8-C9-C10 -18°; C17-C18-O19-C20 -87°; C2 on C3 axial; C6 on C5 axial; C14 on C5 equatorial; C15 on C16 equatorial; O19 on C18 axial,0.039
3,C1-C2-C3-C4 128°; C4-C5-C6-O7 -136°; C5-C6-O8-C9 180°; C6-O8-C9-C10 28°; C17-C18-O19-C20 -89°; C2 on C3 axial; C6 on C5 axial; C14 on C5 equatorial; C15 on C16 equatorial; O19 on C18 axial,0.043
4,C1-C2-C3-C4 -46°; C4-C5-C6-O7 -124°; C5-C6-O8-C9 -177°; C6-O8-C9-C10 4°; C17-C18-O19-C20 -153°; C2 on C3 axial; C6 on C5 axial; C14 on C5 equatorial; C15 on C16 equatorial; O19 on C18 axial,0.050
5,C1-C2-C3-C4 128°; C4-C5-C6-O7 52°; C5-C6-O8-C9 177°; C6-O8-C9-C10 33°; C17-C18-O19-C20 -149°; C2 on C3 axial; C6 on C5 axial; C14 on C5 equatorial; C15 on C16 equatorial; O19 on C18 axial,0.059

## C=C[C@@H]1C[C@@]2(C(=O)Oc3cc[nH]n3)CC[C@H]2C[C@@H]1OCC

conformer,shape,energy above the lowest (eV)
1,C1-C2-C3-C4 -109°; C4-C5-C6-O7 63°; C5-C6-O8-C9 176°; C6-O8-C9-C10 31°; C17-C18-O19-C20 171°,0.000
2,C1-C2-C3-C4 -30°; C4-C5-C6-O7 54°; C5-C6-O8-C9 180°; C6-O8-C9-C10 -17°; C17-C18-O19-C20 153°,0.055
3,C1-C2-C3-C4 -110°; C4-C5-C6-O7 61°; C5-C6-O8-C9 176°; C6-O8-C9-C10 30°; C17-C18-O19-C20 161°,0.072
4,C1-C2-C3-C4 4°; C4-C5-C6-O7 115°; C5-C6-O8-C9 179°; C6-O8-C9-C10 -8°; C17-C18-O19-C20 136°,0.073
5,C1-C2-C3-C4 137°; C4-C5-C6-O7 47°; C5-C6-O8-C9 178°; C6-O8-C9-C10 30°; C17-C18-O19-C20 -178°,0.101

## C=C[C@@H]1C[C@]2(C(=O)Oc3cc[nH]n3)CC[C@@H]2C[C@@H]1OCC

conformer,shape,energy above the lowest (eV)
1,C1-C2-C3-C4 -119°; C4-C5-C6-O7 105°; C5-C6-O8-C9 178°; C6-O8-C9-C10 18°; C17-C18-O19-C20 81°,0.000
2,C1-C2-C3-C4 -119°; C4-C5-C6-O7 3°; C5-C6-O8-C9 -179°; C6-O8-C9-C10 -20°; C17-C18-O19-C20 88°,0.046
3,C1-C2-C3-C4 8°; C4-C5-C6-O7 -102°; C5-C6-O8-C9 -179°; C6-O8-C9-C10 12°; C17-C18-O19-C20 131°,0.052
4,C1-C2-C3-C4 121°; C4-C5-C6-O7 4°; C5-C6-O8-C9 -180°; C6-O8-C9-C10 25°; C17-C18-O19-C20 79°,0.056
5,C1-C2-C3-C4 3°; C4-C5-C6-O7 106°; C5-C6-O8-C9 177°; C6-O8-C9-C10 22°; C17-C18-O19-C20 90°,0.082

## C=CN1COC[C@@H](CCO)C1

conformer,shape,energy above the lowest (eV)
1,C1-C2-N3-C4 -144°; C6-C7-C8-C9 179°; C7-C8-C9-O10 57°; C8-C9-O10-H24 179°,0.000
2,C1-C2-N3-C4 -142°; C6-C7-C8-C9 -63°; C7-C8-C9-O10 -56°; C8-C9-O10-H24 -65°,0.024
3,C1-C2-N3-C4 -143°; C6-C7-C8-C9 -69°; C7-C8-C9-O10 -177°; C8-C9-O10-H24 -179°,0.025
4,C1-C2-N3-C4 -142°; C6-C7-C8-C9 -64°; C7-C8-C9-O10 72°; C8-C9-O10-H24 70°,0.030
5,C1-C2-N3-C4 9°; C6-C7-C8-C9 -67°; C7-C8-C9-O10 73°; C8-C9-O10-H24 179°,0.051